Reaction enthalpies from bond strengths (calculated, isolated molecules, 298.15 K, bond dissociation enthalpies in kJ/mol, machine-learned potential, ±3 kJ/mol)

O=C(OC1(Cl)CCCC1)c1nnnc2nnsc12 + C (methane) → CC1(Cl)CCCC1 + O=C(O)c1nnnc2nnsc12; broken C-O in O=C(OC1(Cl)CCCC1)c1nnnc2nnsc12 373.8, C-H in C (methane) 438.0; formed C-C in CC1(Cl)CCCC1 365.6, O-H in O=C(O)c1nnnc2nnsc12 481.7; ΔH 811.8 - 847.3 = -35.5 kJ/mol